Conformers (computed, gas phase, atoms numbered as in the SMILES, hydrogens last, ±0.4 kJ/mol)

COc1cc(C(C)=O)cc(S(C)(=O)=O)c1

| conformer | shape | ΔE (kJ/mol) |
| --- | --- | --- |
| 1 | C1-O2-C3-C4 -1°; C4-C5-C6-C7 179°; C9-C10-S11-C12 -93° | 0.0 |
| 2 | C1-O2-C3-C4 -179°; C4-C5-C6-C7 177°; C9-C10-S11-C12 -90° | 1.5 |
| 3 | C1-O2-C3-C4 1°; C4-C5-C6-C7 -6°; C9-C10-S11-C12 79° | 7.4 |

COc1cc(F)cc(SC)c1

| conformer | shape | ΔE (kJ/mol) |
| --- | --- | --- |
| 1 | C1-O2-C3-C4 180°; C7-C8-S9-C10 -1° | 0.0 |
| 2 | C1-O2-C3-C4 0°; C7-C8-S9-C10 0° | 1.2 |
| 3 | C1-O2-C3-C4 179°; C7-C8-S9-C10 119° | 6.6 |

COc1cc(NC(C)=O)cc([N+](=O)[O-])c1

| conformer | shape | ΔE (kJ/mol) |
| --- | --- | --- |
| 1 | C1-O2-C3-C4 0°; C4-C5-N6-C7 -1°; C5-N6-C7-C8 -179°; C10-C11-N12-O13 -180° | 0.0 |
| 2 | C1-O2-C3-C4 180°; C4-C5-N6-C7 1°; C5-N6-C7-C8 179°; C10-C11-N12-O13 -179° | 1.8 |
| 3 | C1-O2-C3-C4 -179°; C4-C5-N6-C7 -176°; C5-N6-C7-C8 176°; C10-C11-N12-O13 1° | 5.3 |
| 4 | C1-O2-C3-C4 0°; C4-C5-N6-C7 -176°; C5-N6-C7-C8 176°; C10-C11-N12-O13 1° | 9.7 |
| 5 | C1-O2-C3-C4 -180°; C4-C5-N6-C7 180°; C5-N6-C7-C8 0°; C10-C11-N12-O13 -179° | 17.9 |

COc1cc(OC(C)=O)cc(C(C)(C)C)c1

| conformer | shape | ΔE (kJ/mol) |
| --- | --- | --- |
| 1 | C1-O2-C3-C4 -2°; C4-C5-O6-C7 70°; C5-O6-C7-C8 -179°; C10-C11-C12-C13 179° | 0.0 |
| 2 | C1-O2-C3-C4 -1°; C4-C5-O6-C7 -116°; C5-O6-C7-C8 -180°; C10-C11-C12-C13 -60° | 0.5 |
| 3 | C1-O2-C3-C4 -179°; C4-C5-O6-C7 118°; C5-O6-C7-C8 -180°; C10-C11-C12-C13 -1° | 0.7 |
| 4 | C1-O2-C3-C4 -178°; C4-C5-O6-C7 64°; C5-O6-C7-C8 179°; C10-C11-C12-C13 59° | 2.5 |